Calculated positions (Å) and forces (kcal/mol/Å, ±0.2), a distorted molecule. Atoms in the order of the SMILES, hydrogens last

# C=C(C)C(=C)CO/C=C\OC

Energy above the relaxed shape: 149.8 kcal/mol

25
positions, forces
C 1.971 -0.147 0.053 51.8 23.5 -51.4
C 1.236 -1.249 0.049 -113.7 134.8 -109.0
C 1.371 -2.287 0.854 -34.5 -186.3 156.2
C -0.079 -1.155 -0.673 13.2 32.3 -56.8
C -1.013 -2.055 -0.751 229.9 -110.9 239.7
C -0.319 -0.103 -1.748 12.8 41.8 32.0
O -0.484 1.317 -1.041 44.1 -76.7 -77.5
C -1.604 1.218 -0.364 -48.7 -88.8 -90.3
C -1.871 1.961 0.626 -124.7 21.7 67.0
O -1.121 2.754 1.352 -101.2 55.4 8.0
C 0.157 2.640 1.125 37.2 -70.5 283.1
H 2.871 -0.431 0.534 30.0 22.1 17.5
H 2.046 0.710 -0.741 -18.5 -39.6 45.6
H 1.336 -3.350 0.410 4.8 39.3 4.9
H 2.234 -2.231 1.498 9.7 -2.1 3.4
H 0.392 -2.442 1.703 58.7 17.5 -54.2
H -0.885 -3.123 -0.120 -4.2 66.7 -30.5
H -1.718 -2.175 -1.258 -248.3 -12.4 -184.0
H -1.206 -0.342 -2.416 22.1 15.3 25.2
H 0.583 -0.012 -2.328 3.3 8.2 -9.4
H -2.411 0.436 -0.834 38.2 53.6 33.2
H -2.980 1.948 0.851 36.0 4.9 11.7
H 0.640 3.374 1.977 -16.2 -46.4 -34.0
H 0.563 2.996 0.398 89.7 77.6 -215.1
H 0.348 1.571 1.399 28.5 18.8 -15.1

Bond to hydrogen, length, relaxed length, force on H away from its neighbour:
C1–H12 1.059 1.081 27.5
C1–H13 1.171 1.080 -61.1
C3–H14 1.153 1.089 -38.3
C3–H15 1.078 1.088 9.7
C3–H16 1.305 1.091 -81.4
C5–H17 1.247 1.079 -73.0
C5–H18 0.877 1.081 307.8
C6–H19 1.136 1.094 -35.3
C6–H20 1.076 1.088 8.5
C8–H21 1.218 1.083 -72.5
C9–H22 1.132 1.079 -33.0
C11–H23 1.224 1.086 -57.9
C11–H24 0.906 1.088 243.4
C11–H25 1.120 1.090 -16.8